Reaction energies (computed, gas phase, 298.15 K, from a machine-learned potential, ±0.9 kcal/mol)

{"reaction": "CCc1c(N(C)C)cccc1C(F)(F)F + ClCl -> CCc1c(N(C)C)cc(Cl)cc1C(F)(F)F + Cl", "reaction_enthalpy_kcal_per_mol": -28.9}